## Reaction energies, calculated (gas phase, 298.15 K, ±0.4 to 1.1 kcal/mol)

| reaction | reaction enthalpy (kcal/mol) |
| --- | --- |
| C#CCC=CNCC=C + O = C#CCC=CNCCCO | -9.9 |
| C#CCC=CNCC=C + C = C#C + C=CCNC=CCC | 7.3 |
| C#CCC=CNCC=C + C=CC=C = C#CCC=CNCC1CC=CCC1 | -39.2 |
| C#CCC=CNCC=C + Br = C#CCCC(Br)NCC=C | -19.5 |
| C#CCC=CNCC=C + BrBr = C#CCC(Br)C(Br)NCC=C | -29.2 |
| C#CCC=CNCC=C + O = C#CCC=CNCC(C)O | -13.8 |
| C#CCC=CNCC=C + [H][H] = C#CCC=CNCCC | -29.5 |
| C#CCC=CNCC=C + C = C#CCC=CNC + C=CC | 3.9 |
| CCC1CCC(NC(=O)Nc2nc[nH]c2NC)OC1 + C = CC + CNc1[nH]cnc1NC(=O)NC1CCC(C)CO1 | 5.9 |
| CCC1CCC(NC(=O)Nc2nc[nH]c2NC)OC1 + ClCl = CCC1CCC(Cl)(NC(=O)Nc2nc[nH]c2NC)OC1 + Cl | -32.2 |
| CCC1CCC(NC(=O)Nc2nc[nH]c2NC)OC1 + O = CCC1CCC(NC(=O)O)OC1 + CNc1[nH]cnc1N | 6.0 |
| CCC1CCC(NC(=O)Nc2nc[nH]c2NC)OC1 + ClCl = CCC1CCC(NC(=O)Nc2nc[nH]c2NC)OC1Cl + Cl | -31.2 |
| CCC1CCC(NC(=O)Nc2nc[nH]c2NC)OC1 + ClCl = CCC1CCC(NC(=O)Nc2nc(Cl)[nH]c2NC)OC1 + Cl | -26.2 |
| CCC1CCC(NC(=O)Nc2nc[nH]c2NC)OC1 + O = CCC1CCC(N)OC1 + CNc1[nH]cnc1NC(=O)O | 3.7 |
| CCC1CCC(NC(=O)Nc2nc[nH]c2NC)OC1 + O[N+](=O)[O-] = CCC1CCC(NC(=O)Nc2nc([N+](=O)[O-])[nH]c2NC)OC1 + O | -28.6 |
| CC(=O)Nc1ccnc(N(C)C)n1 + ClCl = CC(=O)Nc1ccnc(N(C)CCl)n1 + Cl | -32.4 |
| CC(=O)Nc1ccnc(N(C)C)n1 + O[N+](=O)[O-] = CC(=O)Nc1nc(N(C)C)ncc1[N+](=O)[O-] + O | -27.5 |
| CC(=O)Nc1ccnc(N(C)C)n1 + O = CC(=O)O + CN(C)c1nccc(N)n1 | 0.0 |
| CC(=O)Nc1ccnc(N(C)C)n1 + ClCl = CC(=O)Nc1nc(N(C)C)ncc1Cl + Cl | -25.5 |
| CC(=O)Nc1ccnc(N(C)C)n1 + ClCl = CC(=O)Nc1cc(Cl)nc(N(C)C)n1 + Cl | -31.5 |
| CC(=O)Nc1ccnc(N(C)C)n1 + ClCl = CN(C)c1nccc(NC(=O)CCl)n1 + Cl | -26.2 |
| CC(=O)Nc1ccnc(N(C)C)n1 + O[N+](=O)[O-] = CC(=O)Nc1cc([N+](=O)[O-])nc(N(C)C)n1 + O | -28.3 |
| CC(=O)Nc1ccnc(N(C)C)n1 + C = CC + CN(C)c1nccc(NC=O)n1 | 9.0 |
| CSSC[SiH3] + ClCl = [SiH3]CSSCCl + Cl | -27.3 |
| CSSC[SiH3] + ClCl = CSSC([SiH3])Cl + Cl | -27.5 |
| CSSC[SiH3] + [H][H] = CS + [SiH3]CS | -4.6 |